Calculated bond dissociation enthalpies (gas phase, 298.15 K, some bonds left out, from a machine-learned potential, ±0.6 kcal/mol)

C=CCOCCc1ccccc1

{"bond": "C-O", "radicals_formed": "[CH2]C=C + [O]CCc1ccccc1", "bond_dissociation_enthalpy_kcal_per_mol": 71.0}
{"bond": "C-C", "radicals_formed": "[CH2]OCC=C + [CH2]c1ccccc1", "bond_dissociation_enthalpy_kcal_per_mol": 75.4}
{"bond": "C-H", "radicals_formed": "C=C[CH]OCCc1ccccc1 + [H]", "bond_dissociation_enthalpy_kcal_per_mol": 80.8}
{"bond": "C-O", "radicals_formed": "C=CC[O] + [CH2]Cc1ccccc1", "bond_dissociation_enthalpy_kcal_per_mol": 87.3}
{"bond": "C-H", "radicals_formed": "C=CCOC[CH]c1ccccc1 + [H]", "bond_dissociation_enthalpy_kcal_per_mol": 90.0}
{"bond": "C-H", "radicals_formed": "C=CCO[CH]Cc1ccccc1 + [H]", "bond_dissociation_enthalpy_kcal_per_mol": 94.9}
{"bond": "C-C", "radicals_formed": "[CH]=C + [CH2]OCCc1ccccc1", "bond_dissociation_enthalpy_kcal_per_mol": 97.2}
{"bond": "C-C", "radicals_formed": "[CH2]COCC=C + [c]1ccccc1", "bond_dissociation_enthalpy_kcal_per_mol": 104.0}
{"bond": "C-H", "radicals_formed": "C=[C]COCCc1ccccc1 + [H]", "bond_dissociation_enthalpy_kcal_per_mol": 108.3}
{"bond": "C-H", "radicals_formed": "[CH]=CCOCCc1ccccc1 + [H]", "bond_dissociation_enthalpy_kcal_per_mol": 111.4}
{"bond": "C-H", "radicals_formed": "C=CCOCCc1c[c]ccc1 + [H]", "bond_dissociation_enthalpy_kcal_per_mol": 112.5}
{"bond": "C-H", "radicals_formed": "C=CCOCCc1cc[c]cc1 + [H]", "bond_dissociation_enthalpy_kcal_per_mol": 112.8}
{"bond": "C-H", "radicals_formed": "C=CCOCCc1[c]cccc1 + [H]", "bond_dissociation_enthalpy_kcal_per_mol": 112.9}

CCCOC(=O)COC(C)=O

{"bond": "C-O", "radicals_formed": "[CH2]C(=O)OCCC + CC([O])=O", "bond_dissociation_enthalpy_kcal_per_mol": 83.3}
{"bond": "C-C", "radicals_formed": "[CH2]C + [CH2]OC(=O)COC(C)=O", "bond_dissociation_enthalpy_kcal_per_mol": 89.9}
{"bond": "C-C", "radicals_formed": "CCCO[C]=O + [CH2]OC(C)=O", "bond_dissociation_enthalpy_kcal_per_mol": 90.7}
{"bond": "C-C", "radicals_formed": "[CH3] + [CH2]COC(=O)COC(C)=O", "bond_dissociation_enthalpy_kcal_per_mol": 90.9}
{"bond": "C-O", "radicals_formed": "[CH2]CC + CC(=O)OCC([O])=O", "bond_dissociation_enthalpy_kcal_per_mol": 92.1}
{"bond": "C-H", "radicals_formed": "CCCOC(=O)[CH]OC(C)=O + [H]", "bond_dissociation_enthalpy_kcal_per_mol": 93.4}
{"bond": "C-C", "radicals_formed": "CCCOC(=O)CO[C]=O + [CH3]", "bond_dissociation_enthalpy_kcal_per_mol": 96.3}
{"bond": "C-H", "radicals_formed": "CC[CH]OC(=O)COC(C)=O + [H]", "bond_dissociation_enthalpy_kcal_per_mol": 98.8}
{"bond": "C-H", "radicals_formed": "[CH2]C(=O)OCC(=O)OCCC + [H]", "bond_dissociation_enthalpy_kcal_per_mol": 98.8}
{"bond": "C-H", "radicals_formed": "C[CH]COC(=O)COC(C)=O + [H]", "bond_dissociation_enthalpy_kcal_per_mol": 99.2}
{"bond": "C-O", "radicals_formed": "CCC[O] + CC(=O)OC[C]=O", "bond_dissociation_enthalpy_kcal_per_mol": 100.5}
{"bond": "C-O", "radicals_formed": "CCCOC(=O)C[O] + C[C]=O", "bond_dissociation_enthalpy_kcal_per_mol": 101.8}
{"bond": "C-H", "radicals_formed": "[CH2]CCOC(=O)COC(C)=O + [H]", "bond_dissociation_enthalpy_kcal_per_mol": 101.9}

O=S(=O)(Nc1ccnnn1)C1CCCC1

{"bond": "N-S", "radicals_formed": "O=[S](=O)C1CCCC1 + [NH]c1ccnnn1", "bond_dissociation_enthalpy_kcal_per_mol": 68.7}
{"bond": "C-S", "radicals_formed": "O=[S](=O)Nc1ccnnn1 + [CH]1CCCC1", "bond_dissociation_enthalpy_kcal_per_mol": 75.7}
{"bond": "C-H", "radicals_formed": "O=S(=O)(Nc1ccnnn1)[C]1CCCC1 + [H]", "bond_dissociation_enthalpy_kcal_per_mol": 95.5}
{"bond": "C-H", "radicals_formed": "O=S(=O)(Nc1ccnnn1)C1[CH]CCC1 + [H]", "bond_dissociation_enthalpy_kcal_per_mol": 97.2}
{"bond": "C-H", "radicals_formed": "O=S(=O)(Nc1ccnnn1)C1C[CH]CC1 + [H]", "bond_dissociation_enthalpy_kcal_per_mol": 97.9}
{"bond": "N-H", "radicals_formed": "O=S(=O)([N]c1ccnnn1)C1CCCC1 + [H]", "bond_dissociation_enthalpy_kcal_per_mol": 102.5}
{"bond": "C-N", "radicals_formed": "[NH]S(=O)(=O)C1CCCC1 + [c]1ccnnn1", "bond_dissociation_enthalpy_kcal_per_mol": 103.9}
{"bond": "C-H", "radicals_formed": "O=S(=O)(Nc1c[c]nnn1)C1CCCC1 + [H]", "bond_dissociation_enthalpy_kcal_per_mol": 108.9}
{"bond": "C-H", "radicals_formed": "O=S(=O)(Nc1[c]cnnn1)C1CCCC1 + [H]", "bond_dissociation_enthalpy_kcal_per_mol": 112.5}

CC(=O)NCc1ccccc1N(C)C

{"bond": "C-N", "radicals_formed": "C[N]c1ccccc1CNC(C)=O + [CH3]", "bond_dissociation_enthalpy_kcal_per_mol": 66.2}
{"bond": "C-H", "radicals_formed": "CC(=O)N[CH]c1ccccc1N(C)C + [H]", "bond_dissociation_enthalpy_kcal_per_mol": 79.9}
{"bond": "C-N", "radicals_formed": "CC([NH])=O + [CH2]c1ccccc1N(C)C", "bond_dissociation_enthalpy_kcal_per_mol": 83.4}
{"bond": "C-C", "radicals_formed": "[CH3] + CN(C)c1ccccc1CN[C]=O", "bond_dissociation_enthalpy_kcal_per_mol": 88.0}
{"bond": "C-H", "radicals_formed": "[CH2]N(C)c1ccccc1CNC(C)=O + [H]", "bond_dissociation_enthalpy_kcal_per_mol": 93.2}
{"bond": "C-N", "radicals_formed": "CC(=O)NCc1[c]cccc1 + C[N]C", "bond_dissociation_enthalpy_kcal_per_mol": 93.4}
{"bond": "C-C", "radicals_formed": "[CH2]NC(C)=O + CN(C)c1[c]cccc1", "bond_dissociation_enthalpy_kcal_per_mol": 94.2}
{"bond": "C-N", "radicals_formed": "C[C]=O + CN(C)c1ccccc1C[NH]", "bond_dissociation_enthalpy_kcal_per_mol": 97.2}
{"bond": "C-H", "radicals_formed": "[CH2]C(=O)NCc1ccccc1N(C)C + [H]", "bond_dissociation_enthalpy_kcal_per_mol": 98.4}
{"bond": "N-H", "radicals_formed": "CC(=O)[N]Cc1ccccc1N(C)C + [H]", "bond_dissociation_enthalpy_kcal_per_mol": 106.9}
{"bond": "C-H", "radicals_formed": "CC(=O)NCc1ccc[c]c1N(C)C + [H]", "bond_dissociation_enthalpy_kcal_per_mol": 111.8}
{"bond": "C-H", "radicals_formed": "CC(=O)NCc1cc[c]cc1N(C)C + [H]", "bond_dissociation_enthalpy_kcal_per_mol": 112.4}
{"bond": "C-H", "radicals_formed": "CC(=O)NCc1[c]cccc1N(C)C + [H]", "bond_dissociation_enthalpy_kcal_per_mol": 112.7}
{"bond": "C-H", "radicals_formed": "CC(=O)NCc1c[c]ccc1N(C)C + [H]", "bond_dissociation_enthalpy_kcal_per_mol": 113.1}

CC(=O)CC(C)(C)C

{"bond": "C-C", "radicals_formed": "[CH2]C(C)=O + C[C](C)C", "bond_dissociation_enthalpy_kcal_per_mol": 80.4}
{"bond": "C-C", "radicals_formed": "C[C]=O + [CH2]C(C)(C)C", "bond_dissociation_enthalpy_kcal_per_mol": 83.1}
{"bond": "C-C", "radicals_formed": "[CH3] + CC(C)(C)C[C]=O", "bond_dissociation_enthalpy_kcal_per_mol": 83.2}
{"bond": "C-C", "radicals_formed": "C[C](C)CC(C)=O + [CH3]", "bond_dissociation_enthalpy_kcal_per_mol": 86.0}
{"bond": "C-H", "radicals_formed": "CC(=O)[CH]C(C)(C)C + [H]", "bond_dissociation_enthalpy_kcal_per_mol": 92.4}
{"bond": "C-H", "radicals_formed": "[CH2]C(=O)CC(C)(C)C + [H]", "bond_dissociation_enthalpy_kcal_per_mol": 96.0}
{"bond": "C-H", "radicals_formed": "[CH2]C(C)(C)CC(C)=O + [H]", "bond_dissociation_enthalpy_kcal_per_mol": 102.4}

NS(=O)(=O)C1(C(F)F)CCCCCC1C(=O)O

{"bond": "C-S", "radicals_formed": "N[S](=O)=O + O=C(O)C1CCCCC[C]1C(F)F", "bond_dissociation_enthalpy_kcal_per_mol": 65.2}
{"bond": "N-S", "radicals_formed": "[NH2] + O=C(O)C1CCCCCC1(C(F)F)[S](=O)=O", "bond_dissociation_enthalpy_kcal_per_mol": 77.6}
{"bond": "C-C", "radicals_formed": "NS(=O)(=O)[C]1CCCCCC1C(=O)O + F[CH]F", "bond_dissociation_enthalpy_kcal_per_mol": 81.1}
{"bond": "C-C", "radicals_formed": "NS(=O)(=O)C1(C(F)F)[CH]CCCCC1 + O=[C]O", "bond_dissociation_enthalpy_kcal_per_mol": 83.9}
{"bond": "C-H", "radicals_formed": "NS(=O)(=O)C1(C(F)F)CCCCC[C]1C(=O)O + [H]", "bond_dissociation_enthalpy_kcal_per_mol": 90.1}
{"bond": "C-H", "radicals_formed": "NS(=O)(=O)C1(C(F)F)[CH]CCCCC1C(=O)O + [H]", "bond_dissociation_enthalpy_kcal_per_mol": 95.8}
{"bond": "C-H", "radicals_formed": "NS(=O)(=O)C1(C(F)F)CCCC[CH]C1C(=O)O + [H]", "bond_dissociation_enthalpy_kcal_per_mol": 96.8}
{"bond": "C-H", "radicals_formed": "NS(=O)(=O)C1(C(F)F)C[CH]CCCC1C(=O)O + [H]", "bond_dissociation_enthalpy_kcal_per_mol": 98.4}
{"bond": "C-H", "radicals_formed": "NS(=O)(=O)C1(C(F)F)CCC[CH]CC1C(=O)O + [H]", "bond_dissociation_enthalpy_kcal_per_mol": 98.7}
{"bond": "C-H", "radicals_formed": "NS(=O)(=O)C1(C(F)F)CC[CH]CCC1C(=O)O + [H]", "bond_dissociation_enthalpy_kcal_per_mol": 99.0}
{"bond": "C-H", "radicals_formed": "NS(=O)(=O)C1([C](F)F)CCCCCC1C(=O)O + [H]", "bond_dissociation_enthalpy_kcal_per_mol": 102.7}
{"bond": "C-O", "radicals_formed": "NS(=O)(=O)C1(C(F)F)CCCCCC1[C]=O + [OH]", "bond_dissociation_enthalpy_kcal_per_mol": 109.1}
{"bond": "N-H", "radicals_formed": "[NH]S(=O)(=O)C1(C(F)F)CCCCCC1C(=O)O + [H]", "bond_dissociation_enthalpy_kcal_per_mol": 109.8}
{"bond": "O-H", "radicals_formed": "NS(=O)(=O)C1(C(F)F)CCCCCC1C([O])=O + [H]", "bond_dissociation_enthalpy_kcal_per_mol": 110.4}
{"bond": "C-F", "radicals_formed": "NS(=O)(=O)C1([CH]F)CCCCCC1C(=O)O + [F]", "bond_dissociation_enthalpy_kcal_per_mol": 117.5}

COC(=O)C(C[Si](C)(C)C)(OC)OC

{"bond": "C-O", "radicals_formed": "CO[C](C[Si](C)(C)C)C(=O)OC + C[O]", "bond_dissociation_enthalpy_kcal_per_mol": 75.7}
{"bond": "C-C", "radicals_formed": "CO[C](OC)C(=O)OC + [CH2][Si](C)(C)C", "bond_dissociation_enthalpy_kcal_per_mol": 78.4}
{"bond": "C-O", "radicals_formed": "COC(=O)C([O])(C[Si](C)(C)C)OC + [CH3]", "bond_dissociation_enthalpy_kcal_per_mol": 81.7}
{"bond": "C-C", "radicals_formed": "CO[C]=O + CO[C](C[Si](C)(C)C)OC", "bond_dissociation_enthalpy_kcal_per_mol": 85.0}
{"bond": "C-Si", "radicals_formed": "COC(=O)C(C[Si](C)C)(OC)OC + [CH3]", "bond_dissociation_enthalpy_kcal_per_mol": 92.8}
{"bond": "C-Si", "radicals_formed": "[CH2]C(OC)(OC)C(=O)OC + C[Si](C)C", "bond_dissociation_enthalpy_kcal_per_mol": 93.2}
{"bond": "C-H", "radicals_formed": "[CH2]OC(C[Si](C)(C)C)(OC)C(=O)OC + [H]", "bond_dissociation_enthalpy_kcal_per_mol": 96.6}
{"bond": "C-O", "radicals_formed": "C[O] + COC([C]=O)(C[Si](C)(C)C)OC", "bond_dissociation_enthalpy_kcal_per_mol": 98.4}
{"bond": "C-H", "radicals_formed": "COC(=O)C([CH][Si](C)(C)C)(OC)OC + [H]", "bond_dissociation_enthalpy_kcal_per_mol": 99.0}
{"bond": "C-H", "radicals_formed": "[CH2][Si](C)(C)CC(OC)(OC)C(=O)OC + [H]", "bond_dissociation_enthalpy_kcal_per_mol": 101.0}

COCc1cc(COC)[nH]n1

{"bond": "C-O", "radicals_formed": "[CH2]c1cc(COC)n[nH]1 + C[O]", "bond_dissociation_enthalpy_kcal_per_mol": 73.2}
{"bond": "C-O", "radicals_formed": "C[O] + [CH2]c1cc(COC)[nH]n1", "bond_dissociation_enthalpy_kcal_per_mol": 74.9}
{"bond": "C-O", "radicals_formed": "[CH3] + COCc1cc(C[O])n[nH]1", "bond_dissociation_enthalpy_kcal_per_mol": 84.1}
{"bond": "C-O", "radicals_formed": "COCc1cc(C[O])[nH]n1 + [CH3]", "bond_dissociation_enthalpy_kcal_per_mol": 84.2}
{"bond": "C-H", "radicals_formed": "CO[CH]c1cc(COC)n[nH]1 + [H]", "bond_dissociation_enthalpy_kcal_per_mol": 84.6}
{"bond": "C-H", "radicals_formed": "CO[CH]c1cc(COC)[nH]n1 + [H]", "bond_dissociation_enthalpy_kcal_per_mol": 86.7}
{"bond": "C-H", "radicals_formed": "[CH2]OCc1cc(COC)[nH]n1 + [H]", "bond_dissociation_enthalpy_kcal_per_mol": 96.4}
{"bond": "C-H", "radicals_formed": "[CH2]OCc1cc(COC)n[nH]1 + [H]", "bond_dissociation_enthalpy_kcal_per_mol": 97.1}
{"bond": "C-C", "radicals_formed": "[CH2]OC + COCc1c[c]n[nH]1", "bond_dissociation_enthalpy_kcal_per_mol": 104.8}
{"bond": "N-H", "radicals_formed": "COCC1=CC(COC)=N[N]1 + [H]", "bond_dissociation_enthalpy_kcal_per_mol": 105.2}
{"bond": "C-C", "radicals_formed": "COCc1c[c][nH]n1 + [CH2]OC", "bond_dissociation_enthalpy_kcal_per_mol": 106.9}
{"bond": "C-H", "radicals_formed": "COCc1[c]c(COC)[nH]n1 + [H]", "bond_dissociation_enthalpy_kcal_per_mol": 120.8}